# Enthalpies of homolysis of CC(=O)Oc1ccon1 (computed, isolated molecules, 298.15 K, ±0.02 eV)

bond,radicals formed,enthalpy of homolysis (eV)
C-H,CC(=O)Oc1[c]con1 + hydrogen atom ([H]),5.277
C-H,CC(=O)Oc1c[c]on1 + hydrogen atom ([H]),5.142
C-O,CC([O])=O + [c]1ccon1,4.445
C-H,[CH2]C(=O)Oc1ccon1 + hydrogen atom ([H]),4.267
C-C,methyl radical ([CH3]) + O=[C]Oc1ccon1,4.115
C-O,acetyl radical (C[C]=O) + [O]c1ccon1,3.417